# Calculated bond lengths and angles (gas phase, atoms numbered as in the SMILES, hydrogens last)

## CC(=O)[C@@H]1CC[C@@H](C(C)C)C1

| bond | length (Å) |
| --- | --- |
| C1-C2 | 1.509 |
| C2=O3 | 1.212 |
| C2-C4 | 1.516 |
| C4-C5 | 1.560 |
| C5-C6 | 1.529 |
| C6-C7 | 1.529 |
| C7-C8 | 1.525 |
| C8-C9 | 1.525 |
| C8-C10 | 1.525 |
| C7-C11 | 1.532 |
| C11-C4 | 1.535 |

| angle | value (degrees) |
| --- | --- |
| C1-C2-O3 | 121.6 |
| C1-C2-C4 | 115.9 |
| O3-C2-C4 | 122.5 |
| C2-C4-C5 | 108.9 |
| C2-C4-C11 | 113.3 |
| C5-C4-C11 | 105.7 |
| C4-C5-C6 | 104.9 |
| C5-C6-C7 | 104.0 |
| C6-C7-C8 | 115.0 |
| C6-C7-C11 | 102.0 |
| C8-C7-C11 | 114.4 |
| C7-C8-C9 | 111.5 |
| C7-C8-C10 | 111.2 |
| C9-C8-C10 | 110.1 |

## CC(=O)[C@@H]1CC[C@@H](F)C1

| bond | length (Å) |
| --- | --- |
| C1-C2 | 1.507 |
| C2=O3 | 1.212 |
| C2-C4 | 1.518 |
| C4-C5 | 1.556 |
| C5-C6 | 1.528 |
| C6-C7 | 1.513 |
| C7-F8 | 1.402 |
| C7-C9 | 1.518 |
| C9-C4 | 1.540 |

| angle | value (degrees) |
| --- | --- |
| C1-C2-O3 | 121.7 |
| C1-C2-C4 | 116.0 |
| O3-C2-C4 | 122.3 |
| C2-C4-C5 | 107.9 |
| C2-C4-C9 | 112.8 |
| C5-C4-C9 | 105.3 |
| C4-C5-C6 | 103.7 |
| C5-C6-C7 | 102.6 |
| C6-C7-F8 | 108.2 |
| C6-C7-C9 | 104.3 |
| F8-C7-C9 | 108.9 |
| C7-C9-C4 | 106.0 |

## CC(=O)[C@@H]1CC[C@H](F)C1

| bond | length (Å) |
| --- | --- |
| C1-C2 | 1.508 |
| C2=O3 | 1.211 |
| C2-C4 | 1.517 |
| C4-C5 | 1.546 |
| C5-C6 | 1.526 |
| C6-C7 | 1.516 |
| C7-F8 | 1.399 |
| C7-C9 | 1.523 |
| C9-C4 | 1.540 |

| angle | value (degrees) |
| --- | --- |
| C1-C2-O3 | 121.5 |
| C1-C2-C4 | 116.0 |
| O3-C2-C4 | 122.5 |
| C2-C4-C5 | 112.4 |
| C2-C4-C9 | 114.3 |
| C5-C4-C9 | 105.5 |
| C4-C5-C6 | 103.1 |
| C5-C6-C7 | 102.7 |
| C6-C7-F8 | 107.8 |
| C6-C7-C9 | 105.2 |
| F8-C7-C9 | 108.9 |
| C7-C9-C4 | 106.0 |